A distorted molecule: calculated positions (Å) and forces (kcal/mol/Å, ±0.2); atoms in the order of the SMILES, hydrogens last

## CC(=O)O[C@@H](CCl)CC1CC1

Energy above the relaxed shape: 57.7 kcal/mol

24
positions, forces
C -2.419 -3.137 -0.833 62.7 32.1 124.4
C -2.200 -1.621 -0.334 8.0 -58.6 -18.5
O -3.109 -0.900 0.013 37.4 -6.6 -7.7
O -0.809 -1.312 -0.386 -108.4 -38.8 -11.5
C -0.610 0.019 -0.061 176.6 -124.4 114.2
C -0.573 0.074 1.552 -41.6 29.8 -57.9
Cl 0.542 -0.991 2.241 31.7 -27.8 17.7
C 0.753 0.206 -0.682 2.2 98.0 32.8
C 1.145 1.726 -0.446 85.6 -67.4 20.2
C 2.008 2.019 0.771 -8.5 57.6 -46.8
C 2.767 2.107 -0.591 -90.7 -94.4 65.9
H -3.416 -3.362 -0.801 -55.8 -9.8 -0.5
H -1.995 -3.264 -1.738 30.6 -8.5 -69.2
H -1.847 -3.858 -0.069 -27.3 38.3 -37.3
H -1.264 0.614 -0.360 -135.3 115.7 -64.5
H -0.316 1.091 1.764 2.2 12.0 13.7
H -1.572 -0.173 1.935 7.9 5.7 -5.2
H 1.478 -0.433 -0.209 4.9 -7.6 -2.4
H 0.687 0.102 -1.729 -1.1 -16.4 -27.0
H 0.439 2.425 -0.777 -15.0 24.4 -9.5
H 2.231 1.254 1.466 6.2 -16.6 9.2
H 1.834 3.018 1.205 3.0 -16.4 1.7
H 3.387 1.249 -0.806 1.6 8.8 -9.4
H 2.792 2.998 -1.043 23.0 70.8 -32.5